Bonds broken and formed (calculated, gas phase, 298.15 K, bond dissociation enthalpies in kcal/mol, from a machine-learned potential, ±0.5 kcal/mol)

Nc1cc(O)on1 + N -> NNc1cc(O)on1 + [H][H]: ΔH 39.4 kcal/mol
  broken: N-H in Nc1cc(O)on1 95.9, N-H in N 107.2
  formed: N-N in NNc1cc(O)on1 59.6, H-H in [H][H] 104.1

Nc1cc(S)on1 + N -> NS + Nc1ccon1: ΔH 15.3 kcal/mol
  broken: S-C in Nc1cc(S)on1 92.7, N-H in N 107.2
  formed: S-N in NS 66.6, C-H in Nc1ccon1 118.0